Conformers, computed (gas phase, atoms numbered as in the SMILES, hydrogens last, machine-learned potential, ±0.4 kJ/mol)

N[C@@H](CCO)CC(F)(F)F:

{"conformer": "1", "shape": "H11-N1-C2-C3 174°; N1-C2-C3-C4 -61°; C2-C3-C4-O5 70°; C3-C4-O5-H18 -50°; N1-C2-C6-C7 169°; hydrogen bond O5-H···N1 2.01 Å", "delta_e_kj_per_mol": 0.0}
{"conformer": "2", "shape": "H11-N1-C2-C3 172°; N1-C2-C3-C4 -64°; C2-C3-C4-O5 -66°; C3-C4-O5-H18 168°; N1-C2-C6-C7 69°", "delta_e_kj_per_mol": 6.1}
{"conformer": "3", "shape": "H11-N1-C2-C3 69°; N1-C2-C3-C4 -52°; C2-C3-C4-O5 -51°; C3-C4-O5-H18 -64°; N1-C2-C6-C7 175°", "delta_e_kj_per_mol": 9.0}
{"conformer": "4", "shape": "H11-N1-C2-C3 59°; N1-C2-C3-C4 -63°; C2-C3-C4-O5 -64°; C3-C4-O5-H18 68°; N1-C2-C6-C7 75°", "delta_e_kj_per_mol": 9.6}
{"conformer": "5", "shape": "H11-N1-C2-C3 -66°; N1-C2-C3-C4 -73°; C2-C3-C4-O5 64°; C3-C4-O5-H18 -180°; N1-C2-C6-C7 168°; hydrogen bond N1-H···O5 2.16 Å", "delta_e_kj_per_mol": 10.1}

C1CC[C@@]23CCCO[C@@H]2SCO[C@H]3C1:

{"conformer": "1", "shape": "differs in other angles", "delta_e_kj_per_mol": 0.0}
{"conformer": "2", "shape": "differs in other angles", "delta_e_kj_per_mol": 6.9}
{"conformer": "3", "shape": "differs in other angles", "delta_e_kj_per_mol": 11.7}
{"conformer": "4", "shape": "differs in other angles", "delta_e_kj_per_mol": 17.4}
{"conformer": "5", "shape": "differs in other angles", "delta_e_kj_per_mol": 25.9}

C1CC[C@@]23CCCO[C@H]2SCO[C@@H]3C1:

{"conformer": "1", "shape": "differs in other angles", "delta_e_kj_per_mol": 0.0}
{"conformer": "2", "shape": "differs in other angles", "delta_e_kj_per_mol": 16.2}
{"conformer": "3", "shape": "differs in other angles", "delta_e_kj_per_mol": 20.4}